**Calculated bond dissociation enthalpy by substituent (isolated molecules, 298.15 K, machine-learned potential, ±0.5 kcal/mol)**

substituent	molecule	product	bond dissociation enthalpy (kcal/mol)
ethynyl	C#Cc1cccc(N)c1	C#Cc1cc[c]c(N)c1 + [H]	113.5
methyl	Cc1cccc(N)c1	Cc1cc[c]c(N)c1 + [H]	113.5
isopropenyl	C=C(C)c1cccc(N)c1	C=C(C)c1cc[c]c(N)c1 + [H]	113.5
isopropyl	CC(C)c1cccc(N)c1	CC(C)c1cc[c]c(N)c1 + [H]	113.4
silyl	Nc1cccc([SiH3])c1	Nc1[c]ccc([SiH3])c1 + [H]	113.0
amino	Nc1cccc(N)c1	Nc1[c]ccc(N)c1 + [H]	114.2
acetamido	CC(=O)Nc1cccc(N)c1	CC(=O)Nc1cc[c]c(N)c1 + [H]	114.0
tert-butyl	CC(C)(C)c1cccc(N)c1	CC(C)(C)c1cc[c]c(N)c1 + [H]	113.5
H	aniline, Nc1ccccc1	Nc1[c]cccc1 + [H]	113.2
hydroxy	Nc1cccc(O)c1	Nc1[c]ccc(O)c1 + [H]	114.3
carbamoyl	NC(=O)c1cccc(N)c1	NC(=O)c1cc[c]c(N)c1 + [H]	113.4

substituent	molecule	product	bond dissociation enthalpy (kcal/mol)
H	methylperoxybenzene, COOc1ccccc1	COOc1c[c]ccc1 + [H]	112.6
isopropyl	COOc1ccc(C(C)C)cc1	COOc1c[c]c(C(C)C)cc1 + [H]	111.9
trifluoromethyl	COOc1ccc(C(F)(F)F)cc1	COOc1c[c]c(C(F)(F)F)cc1 + [H]	114.2
hydroxy	COOc1ccc(O)cc1	COOc1c[c]c(O)cc1 + [H]	113.2
methoxycarbonyl	COOc1ccc(C(=O)OC)cc1	COOc1c[c]c(C(=O)OC)cc1 + [H]	113.6
bromo	COOc1ccc(Br)cc1	COOc1c[c]c(Br)cc1 + [H]	113.9
phenyl	COOc1ccc(-c2ccccc2)cc1	COOc1c[c]c(-c2ccccc2)cc1 + [H]	112.6
acetoxy	COOc1ccc(OC(C)=O)cc1	COOc1c[c]c(OC(C)=O)cc1 + [H]	113.9

substituent	molecule	product	bond dissociation enthalpy (kcal/mol)
ethyl	C=CCC(=O)N(C)CCC	C=CCC(=O)N(C)[CH]CC + [H]	93.3
trifluoromethyl	C=CCC(=O)N(C)CC(F)(F)F	C=CCC(=O)N(C)[CH]C(F)(F)F + [H]	94.8
methylsulfonyl	C=CCC(=O)N(C)CS(C)(=O)=O	C=CCC(=O)N(C)[CH]S(C)(=O)=O + [H]	97.1
dimethylamino	C=CCC(=O)N(C)CN(C)C	C=CCC(=O)N(C)[CH]N(C)C + [H]	90.7
methoxycarbonyl	C=CCC(=O)N(C)CC(=O)OC	C=CCC(=O)N(C)[CH]C(=O)OC + [H]	92.2
H	C=CCC(=O)N(C)C	[CH2]N(C)C(=O)CC=C + [H]	91.9
hydroxymethyl	C=CCC(=O)N(C)CCO	C=CCC(=O)N(C)[CH]CO + [H]	94.8
fluoro	C=CCC(=O)N(C)CF	C=CCC(=O)N(C)[CH]F + [H]	98.2
methoxy	C=CCC(=O)N(C)COC	C=CCC(=O)N(C)[CH]OC + [H]	94.9
tert-butyl	C=CCC(=O)N(C)CC(C)(C)C	C=CCC(=O)N(C)[CH]C(C)(C)C + [H]	96.8
carbamoyl	C=CCC(=O)N(C)CC(N)=O	C=CCC(=O)N(C)[CH]C(N)=O + [H]	93.3
methylsulfinyl	C=CCC(=O)N(C)CS(C)=O	C=CCC(=O)N(C)[CH]S(C)=O + [H]	95.4
ethynyl	C#CCN(C)C(=O)CC=C	C#C[CH]N(C)C(=O)CC=C + [H]	82.1
methyl	C=CCC(=O)N(C)CC	C=CCC(=O)N(C)[CH]C + [H]	92.8
cyclopropyl	C=CCC(=O)N(C)CC1CC1	C=CCC(=O)N(C)[CH]C1CC1 + [H]	91.9
hydroxy	C=CCC(=O)N(C)CO	C=CCC(=O)N(C)[CH]O + [H]	92.0
isopropyl	C=CCC(=O)N(C)CC(C)C	C=CCC(=O)N(C)[CH]C(C)C + [H]	94.0
carboxy	C=CCC(=O)N(C)CC(=O)O	C=CCC(=O)N(C)[CH]C(=O)O + [H]	93.2
phenyl	C=CCC(=O)N(C)Cc1ccccc1	C=CCC(=O)N(C)[CH]c1ccccc1 + [H]	85.6
amino	C=CCC(=O)N(C)CN	C=CCC(=O)N(C)[CH]N + [H]	92.5
aminomethyl	C=CCC(=O)N(C)CCN	C=CCC(=O)N(C)[CH]CN + [H]	93.9
acetyl	C=CCC(=O)N(C)CC(C)=O	C=CCC(=O)N(C)[CH]C(C)=O + [H]	85.7
benzyl	C=CCC(=O)N(C)CCc1ccccc1	C=CCC(=O)N(C)[CH]Cc1ccccc1 + [H]	96.4
methylthio	C=CCC(=O)N(C)CSC	C=CCC(=O)N(C)[CH]SC + [H]	92.1
cyano	C=CCC(=O)N(C)CC#N	C=CCC(=O)N(C)[CH]C#N + [H]	84.4
mercapto	C=CCC(=O)N(C)CS	C=CCC(=O)N(C)[CH]S + [H]	94.0
nitro	C=CCC(=O)N(C)C[N+](=O)[O-]	C=CCC(=O)N(C)[CH][N+](=O)[O-] + [H]	93.9
bromo	C=CCC(=O)N(C)CBr	C=CCC(=O)N(C)[CH]Br + [H]	96.9
formyl	C=CCC(=O)N(C)CC=O	C=CCC(=O)N(C)[CH]C=O + [H]	82.4
vinyl	C=CCC(=O)N(C)CC=C	C=C[CH]N(C)C(=O)CC=C + [H]	82.7
4-aminophenyl	C=CCC(=O)N(C)Cc1ccc(N)cc1	C=CCC(=O)N(C)[CH]c1ccc(N)cc1 + [H]	85.3
acetoxy	C=CCC(=O)N(C)COC(C)=O	C=CCC(=O)N(C)[CH]OC(C)=O + [H]	95.7